**Conformers of N#Cc1cc(S)[nH]n1 (calculated, gas phase, atoms numbered as in the SMILES, hydrogens last, from a machine-learned potential, ±0.1 kcal/mol)**

conformer  shape              energy above the lowest (kcal/mol)
1          C4-C5-S6-H10 -93°  0.00
2          C4-C5-S6-H10 0°    1.90